Reaction energies (calculated, isolated molecules, 298.15 K, machine-learned potential, ±0.03 eV)

reaction: heat of reaction (eV)
- CCN1CCC([N+](=O)[O-])CC1 + chlorine, ClCl ⇌ CCN1CCC([N+](=O)[O-])CC1Cl + hydrogen chloride, Cl: -1.559
- CCN1CCC([N+](=O)[O-])CC1 + 3 hydrogen, [H][H] ⇌ CCN1CCC(N)CC1 + 2 water, O: -4.453